Calculated positions (Å), displacements from the relaxed shape (Å), forces (eV/Å, ±0.009) and work on the way back, half of force times distance (eV), distorted molecules. Atoms in the order of the SMILES, hydrogens last

# C[S@@](=O)CC(=O)NCOC(F)(F)F

atom x y z dx dy dz Fx Fy Fz work
C1 1.610 -0.640 1.820 0.060 -0.016 -0.008 -3.835 0.166 -0.943 0.113
S2 2.373 -1.384 0.437 -0.032 -0.031 0.007 2.849 2.261 -0.393 0.082
O3 1.529 -2.318 -0.266 0.056 0.028 -0.087 -1.791 -1.521 -0.586 0.046
C4 2.401 0.154 -0.641 0.028 0.050 0.014 -1.662 -2.259 -1.244 0.088
C5 1.045 0.807 -0.836 0.046 0.088 -0.026 -1.270 -8.990 -1.333 0.407
O6 0.720 1.870 -0.635 -0.075 -0.026 -0.037 -1.009 7.150 1.209 0.077
N7 -0.021 -0.202 -1.221 -0.052 -0.039 -0.013 3.204 1.565 0.266 0.116
C8 -1.344 0.257 -1.159 -0.020 0.021 0.003 0.357 -5.721 -0.902 0.065
O9 -1.784 0.153 0.204 -0.012 0.038 -0.010 2.411 -0.935 -0.042 0.032
C10 -2.952 0.532 0.386 0.066 -0.012 -0.056 -6.423 1.661 3.656 0.324
F11 -3.959 -0.134 -0.236 -0.031 -0.012 0.049 1.031 0.099 -0.421 0.027
F12 -3.321 0.324 1.773 -0.025 -0.037 0.053 1.303 0.878 -2.587 0.101
F13 -3.214 1.868 0.087 -0.034 0.029 -0.068 0.718 -1.611 0.500 0.053
H14 1.519 -1.431 2.535 0.012 -0.038 -0.060 -0.151 -0.280 0.644 0.015
H15 0.519 -0.288 1.493 -0.024 0.042 -0.043 2.228 -0.635 0.915 0.060
H16 2.185 0.170 2.195 0.064 -0.061 0.010 0.586 0.651 0.200 0.000
H17 2.748 -0.296 -1.590 -0.002 -0.030 0.019 0.017 0.549 0.402 0.004
H18 3.029 0.854 -0.238 -0.025 0.005 0.014 1.904 1.589 0.862 0.014
H19 0.296 -1.172 -1.050 0.041 -0.021 0.052 -0.901 0.457 -0.227 0.029
H20 -1.974 -0.448 -1.815 -0.044 -0.030 -0.035 0.626 1.159 1.169 0.052
H21 -1.437 1.203 -1.457 -0.026 -0.071 0.011 -0.191 3.765 -1.147 0.137

Sum of the work: 1.843 eV. Energy above the relaxed shape: 1.897 eV

# CC(C)(C)[C@@H]1C=C(c2ccco2)C1

atom x y z dx dy dz Fx Fy Fz work
C1 1.705 -0.893 1.309 -0.017 0.013 0.088 -1.264 -1.283 -7.673 0.335
C2 0.601 -1.834 0.888 0.052 -0.015 0.016 -2.272 0.403 -1.276 0.072
C3 -0.218 -2.308 2.063 -0.087 -0.009 -0.088 10.048 6.889 6.053 0.734
C4 1.022 -3.030 0.067 -0.051 -0.005 -0.025 3.904 -0.229 0.690 0.108
C5 -0.488 -1.162 -0.031 0.002 -0.061 -0.035 0.251 2.113 1.768 0.095
C6 -0.029 -0.373 -1.196 -0.013 -0.081 -0.008 0.391 3.519 -1.530 0.139
C7 -0.517 0.910 -0.776 0.040 0.053 -0.035 -0.194 -8.034 3.370 0.276
C8 -0.703 2.171 -1.089 -0.052 -0.030 0.145 1.896 6.031 -5.876 0.566
C9 -1.241 3.373 -0.732 -0.003 0.052 -0.009 -0.836 -2.389 2.375 0.072
C10 -0.954 4.313 -1.727 0.052 -0.053 -0.058 -6.881 8.885 7.875 0.643
C11 -0.351 3.913 -2.692 -0.054 0.108 -0.014 5.311 -8.117 -4.800 0.548
O12 -0.012 2.547 -2.476 0.057 0.060 -0.041 -1.350 -0.102 1.605 0.074
C13 -1.138 0.283 0.614 -0.035 0.041 0.086 4.124 -2.105 -4.226 0.297
H14 2.248 -0.545 0.370 0.010 0.021 0.046 -0.646 -0.299 0.971 -0.016
H15 2.393 -1.313 1.831 -0.047 0.130 -0.012 4.221 -3.084 3.577 0.321
H16 1.413 -0.082 1.756 0.017 -0.057 -0.020 -2.022 4.447 2.575 0.170
H17 -0.530 -1.371 2.685 -0.014 0.087 -0.045 0.129 -1.809 -1.073 0.055
H18 -0.900 -2.841 1.806 0.066 0.122 -0.116 -8.295 -6.285 -2.733 0.499
H19 0.537 -2.870 2.779 -0.036 -0.024 0.000 -1.670 0.739 -1.181 -0.021
H20 1.510 -2.784 -0.909 -0.048 -0.072 -0.075 -0.553 0.095 0.698 0.016
H21 0.256 -3.735 -0.105 -0.003 -0.030 0.059 -1.019 -0.646 -0.106 -0.008
H22 1.859 -3.557 0.658 0.056 0.021 -0.026 -1.153 0.384 -0.839 0.017
H23 -1.277 -1.877 -0.211 -0.005 -0.055 0.045 -0.201 -0.307 -0.220 -0.004
H24 0.619 -0.589 -2.140 0.087 -0.042 -0.056 -1.365 0.185 1.871 0.116
H25 -1.854 3.402 0.203 -0.087 0.021 -0.008 0.662 0.655 -1.091 0.018
H26 -1.306 5.420 -1.656 0.012 0.027 -0.051 0.550 -2.143 0.016 0.026
H27 0.041 4.207 -3.574 -0.065 0.019 0.024 0.844 1.476 -2.384 0.042
H28 -2.154 0.184 0.641 0.035 -0.061 0.021 -2.576 0.319 0.528 0.049
H29 -0.558 0.495 1.469 0.107 -0.124 0.017 -0.031 0.695 1.039 0.036

Sum of the work: 5.275 eV. Energy above the relaxed shape: 5.206 eV

# CC(=O)OC(=O)/C=C/[C@@H](O)CC(=O)O

atom x y z dx dy dz Fx Fy Fz work
C1 3.660 3.099 -0.225 -0.013 -0.011 0.016 -0.492 6.287 -1.099 0.040
C2 3.475 2.200 0.806 -0.097 0.006 -0.133 7.343 -1.284 9.150 0.968
O3 4.410 2.059 1.721 0.018 -0.008 -0.071 -4.424 0.276 -4.191 -0.108
O4 2.312 1.561 1.108 -0.054 0.064 0.007 2.870 2.679 2.674 -0.018
C5 1.775 1.110 0.098 0.057 0.158 0.066 -7.585 -6.977 -5.857 0.961
O6 2.130 0.880 -1.066 -0.062 0.016 0.002 0.685 1.674 2.411 0.005
C7 0.335 0.441 0.561 -0.050 -0.031 0.116 4.542 0.262 -8.093 0.587
C8 -0.472 -0.067 -0.341 -0.027 -0.005 0.110 -0.363 -1.058 -3.666 0.194
C9 -1.884 -0.660 -0.117 -0.087 -0.064 -0.006 3.318 2.964 1.649 0.244
O10 -2.799 0.049 -0.985 -0.091 0.084 0.051 1.136 -1.749 0.680 0.108
C11 -1.738 -2.218 -0.264 0.054 -0.097 -0.062 -4.111 3.093 3.564 0.371
C12 -3.213 -2.646 0.172 -0.070 0.052 0.052 2.841 -4.570 -2.521 0.284
O13 -4.209 -2.029 0.213 -0.057 0.029 -0.072 -1.243 1.556 0.565 -0.038
O14 -3.225 -4.052 0.226 -0.111 -0.016 0.025 21.847 10.547 -1.437 1.315
H15 2.628 3.436 -0.528 -0.078 -0.098 -0.030 0.993 0.614 0.376 0.074
H16 3.878 2.613 -1.078 -0.147 0.066 0.022 1.384 -1.750 -2.953 0.192
H17 4.511 4.058 -0.062 0.127 0.167 -0.068 -2.834 -3.178 -0.085 0.442
H18 0.099 0.702 1.416 -0.018 0.116 -0.071 -2.374 1.868 8.339 0.166
H19 -0.084 -0.133 -1.444 0.053 0.001 0.044 -0.617 0.115 2.074 -0.029
H20 -2.005 -0.206 0.949 0.054 0.099 0.038 -0.744 -1.783 -1.229 0.132
H21 -3.585 -0.446 -0.758 -0.004 -0.091 0.019 -0.971 0.299 -0.309 0.015
H22 -1.039 -2.639 0.422 0.018 -0.083 -0.054 0.411 -0.033 0.689 0.014
H23 -1.406 -2.418 -1.211 0.119 0.016 0.001 -0.013 -0.942 -2.596 0.010
H24 -3.913 -4.353 0.281 0.105 -0.031 -0.109 -21.598 -8.910 1.869 1.098

Sum of the work: 7.028 eV. Energy above the relaxed shape: 6.681 eV